Bond dissociation enthalpies, computed (isolated molecules, 298.15 K, some bonds left out, from a machine-learned potential, ±0.02 eV)

**COCC1NC(=O)C1N**

bond: radicals formed | bond dissociation enthalpy (eV)
C-O: methyl radical ([CH3]) + NC1C(=O)NC1C[O] | 3.666
C-O: methoxy radical (C[O]) + [CH2]C1NC(=O)C1N | 3.704
C-C: [CH2]OC + NC1[CH]NC1=O | 3.765
C-N: COCC1[CH]C(=O)N1 + amino radical ([NH2]) | 3.813
C-H: [CH2]OCC1NC(=O)C1N + hydrogen atom ([H]) | 4.201
C-H: CO[CH]C1NC(=O)C1N + hydrogen atom ([H]) | 4.088
C-H: COC[C]1NC(=O)C1N + hydrogen atom ([H]) | 4.238
C-H: COCC1NC(=O)[C]1N + hydrogen atom ([H]) | 3.871
N-H: COCC1NC(=O)C1[NH] + hydrogen atom ([H]) | 4.295

**COc1ccc(C2CC(=O)N2)cc1**

C-O: methyl radical ([CH3]) + [O]c1ccc(C2CC(=O)N2)cc1 | 2.815
C-O: methoxy radical (C[O]) + O=C1CC(c2cc[c]cc2)N1 | 4.429
C-C: COc1cc[c]cc1 + O=C1C[CH]N1 | 4.489
C-H: [CH2]Oc1ccc(C2CC(=O)N2)cc1 + hydrogen atom ([H]) | 4.238
C-H: COc1[c]cc(C2CC(=O)N2)cc1 + hydrogen atom ([H]) | 4.888
C-H: COc1c[c]c(C2CC(=O)N2)cc1 + hydrogen atom ([H]) | 4.883
C-H: COc1ccc([C]2CC(=O)N2)cc1 + hydrogen atom ([H]) | 3.758
C-H: COc1ccc(C2[CH]C(=O)N2)cc1 + hydrogen atom ([H]) | 4.378
N-H: COc1ccc(C2CC(=O)[N]2)cc1 + hydrogen atom ([H]) | 4.737

**COc1ccc(C2NC(=O)C2S(C)=O)cc1**

C-O: methyl radical ([CH3]) + CS(=O)C1C(=O)NC1c1ccc([O])cc1 | 2.836
C-O: methoxy radical (C[O]) + CS(=O)C1C(=O)NC1c1cc[c]cc1 | 4.437
C-C: COc1cc[c]cc1 + CS(=O)C1[CH]NC1=O | 4.542
C-S: COc1ccc(C2[CH]C(=O)N2)cc1 + C[S]=O | 2.396
C-S: COc1ccc(C2NC(=O)C2[S]=O)cc1 + methyl radical ([CH3]) | 2.472
C-H: [CH2]Oc1ccc(C2NC(=O)C2S(C)=O)cc1 + hydrogen atom ([H]) | 4.244
C-H: COc1[c]cc(C2NC(=O)C2S(C)=O)cc1 + hydrogen atom ([H]) | 4.896
C-H: COc1c[c]c(C2NC(=O)C2S(C)=O)cc1 + hydrogen atom ([H]) | 4.893
C-H: COc1ccc([C]2NC(=O)C2S(C)=O)cc1 + hydrogen atom ([H]) | 3.747
N-H: COc1ccc(C2[N]C(=O)C2S(C)=O)cc1 + hydrogen atom ([H]) | 4.693
C-H: COc1ccc(C2NC(=O)[C]2S(C)=O)cc1 + hydrogen atom ([H]) | 4.319
C-H: [CH2]S(=O)C1C(=O)NC1c1ccc(OC)cc1 + hydrogen atom ([H]) | 4.436

**CP(C)C1C(=O)NC1CCl**

C-P: methyl radical ([CH3]) + C[P]C1C(=O)NC1CCl | 3.243
C-P: C[P]C + O=C1[CH]C(CCl)N1 | 3.321
C-C: CP(C)C1[CH]NC1=O + [CH2]Cl | 3.839
C-Cl: [CH2]C1NC(=O)C1P(C)C + chlorine atom ([Cl]) | 3.659
C-H: [CH2]P(C)C1C(=O)NC1CCl + hydrogen atom ([H]) | 4.276
C-H: CP(C)[C]1C(=O)NC1CCl + hydrogen atom ([H]) | 4.109
N-H: CP(C)C1C(=O)[N]C1CCl + hydrogen atom ([H]) | 4.650
C-H: CP(C)C1[C](CCl)NC1=O + hydrogen atom ([H]) | 4.127
C-H: CP(C)C1C(=O)NC1[CH]Cl + hydrogen atom ([H]) | 4.241

**CS(=O)(=O)C1C(=O)NC1CC(=O)O**

C-S: methyl radical ([CH3]) + O=C(O)CC1NC(=O)C1[S](=O)=O | 3.273
C-S: C[S](=O)=O + O=C(O)CC1[CH]C(=O)N1 | 3.138
C-C: CS(=O)(=O)C1[CH]NC1=O + [CH2]C(=O)O | 3.803
C-C: [CH2]C1NC(=O)C1S(C)(=O)=O + O=[C]O | 4.054
C-O: CS(=O)(=O)C1C(=O)NC1C[C]=O + hydroxyl radical ([OH]) | 4.805
C-H: [CH2]S(=O)(=O)C1C(=O)NC1CC(=O)O + hydrogen atom ([H]) | 4.535
C-H: CS(=O)(=O)[C]1C(=O)NC1CC(=O)O + hydrogen atom ([H]) | 4.442
N-H: CS(=O)(=O)C1C(=O)[N]C1CC(=O)O + hydrogen atom ([H]) | 4.791
C-H: CS(=O)(=O)C1[C](CC(=O)O)NC1=O + hydrogen atom ([H]) | 4.193
C-H: CS(=O)(=O)C1C(=O)NC1[CH]C(=O)O + hydrogen atom ([H]) | 4.217
O-H: CS(=O)(=O)C1C(=O)NC1CC([O])=O + hydrogen atom ([H]) | 4.851

**CS(=O)(=O)C1C(=O)NC1c1ccc(N)cc1**

C-S: methyl radical ([CH3]) + Nc1ccc(C2NC(=O)C2[S](=O)=O)cc1 | 3.239
C-S: C[S](=O)=O + Nc1ccc(C2[CH]C(=O)N2)cc1 | 3.151
C-C: CS(=O)(=O)C1[CH]NC1=O + Nc1cc[c]cc1 | 4.567
C-N: CS(=O)(=O)C1C(=O)NC1c1cc[c]cc1 + amino radical ([NH2]) | 4.550
C-H: [CH2]S(=O)(=O)C1C(=O)NC1c1ccc(N)cc1 + hydrogen atom ([H]) | 4.534
C-H: CS(=O)(=O)[C]1C(=O)NC1c1ccc(N)cc1 + hydrogen atom ([H]) | 4.481
N-H: CS(=O)(=O)C1C(=O)[N]C1c1ccc(N)cc1 + hydrogen atom ([H]) | 4.752
C-H: CS(=O)(=O)C1[C](c2ccc(N)cc2)NC1=O + hydrogen atom ([H]) | 3.782
C-H: CS(=O)(=O)C1C(=O)NC1c1[c]cc(N)cc1 + hydrogen atom ([H]) | 4.901
C-H: CS(=O)(=O)C1C(=O)NC1c1c[c]c(N)cc1 + hydrogen atom ([H]) | 4.916
N-H: CS(=O)(=O)C1C(=O)NC1c1ccc([NH])cc1 + hydrogen atom ([H]) | 3.970